Computed conformers (isolated molecules, atoms numbered as in the SMILES, hydrogens last, ±0.1 kcal/mol):

CN(C)[C@](O)(C#N)CS(C)(=O)=O:

{"conformer": "1", "shape": "C1-N2-C4-O5 173°; N2-C4-O5-H19 77°; N2-C4-C8-S9 -64°; C4-C8-S9-C10 77°; hydrogen bond O5-H···O11 1.85 Å", "relative_energy_kcal_per_mol": 0.00}
{"conformer": "2", "shape": "C1-N2-C4-O5 60°; N2-C4-O5-H19 172°; N2-C4-C8-S9 176°; C4-C8-S9-C10 -87°; hydrogen bond O5-H···O12 1.90 Å", "relative_energy_kcal_per_mol": 0.61}
{"conformer": "3", "shape": "C1-N2-C4-O5 52°; N2-C4-O5-H19 168°; N2-C4-C8-S9 -175°; C4-C8-S9-C10 -86°; hydrogen bond O5-H···O11 1.85 Å", "relative_energy_kcal_per_mol": 0.96}
{"conformer": "4", "shape": "C1-N2-C4-O5 -179°; N2-C4-O5-H19 66°; N2-C4-C8-S9 -56°; C4-C8-S9-C10 -156°; hydrogen bond O5-H···O12 1.93 Å", "relative_energy_kcal_per_mol": 1.12}
{"conformer": "5", "shape": "C1-N2-C4-O5 -57°; N2-C4-O5-H19 169°; N2-C4-C8-S9 -178°; C4-C8-S9-C10 -85°; hydrogen bond O5-H···O12 1.86 Å", "relative_energy_kcal_per_mol": 2.72}

CN(C)[C@](O)(C#N)C[Si](C)(C)C:

{"conformer": "1", "shape": "C1-N2-C4-O5 61°; N2-C4-O5-H19 50°; N2-C4-C8-Si9 -161°; C4-C8-Si9-C10 78°", "relative_energy_kcal_per_mol": 0.00}
{"conformer": "2", "shape": "C1-N2-C4-O5 65°; N2-C4-O5-H19 -67°; N2-C4-C8-Si9 51°; C4-C8-Si9-C10 47°", "relative_energy_kcal_per_mol": 0.64}
{"conformer": "3", "shape": "C1-N2-C4-O5 64°; N2-C4-O5-H19 173°; N2-C4-C8-Si9 50°; C4-C8-Si9-C10 -78°", "relative_energy_kcal_per_mol": 0.91}
{"conformer": "4", "shape": "C1-N2-C4-O5 -65°; N2-C4-O5-H19 -46°; N2-C4-C8-Si9 175°; C4-C8-Si9-C10 -77°", "relative_energy_kcal_per_mol": 0.98}
{"conformer": "5", "shape": "C1-N2-C4-O5 59°; N2-C4-O5-H19 -66°; N2-C4-C8-Si9 163°; C4-C8-Si9-C10 38°", "relative_energy_kcal_per_mol": 1.46}

CN(C)[C@](O)(C#N)Cc1ccc(C(F)(F)F)cc1:

{"conformer": "1", "shape": "C1-N2-C4-O5 177°; N2-C4-O5-H25 63°; N2-C4-C8-C9 -67°; C4-C8-C9-C10 -93°; C11-C12-C13-F14 156°", "relative_energy_kcal_per_mol": 0.00}
{"conformer": "2", "shape": "C1-N2-C4-O5 -64°; N2-C4-O5-H25 -50°; N2-C4-C8-C9 175°; C4-C8-C9-C10 -97°; C11-C12-C13-F14 -30°", "relative_energy_kcal_per_mol": 0.54}
{"conformer": "3", "shape": "C1-N2-C4-O5 60°; N2-C4-O5-H25 -71°; N2-C4-C8-C9 168°; C4-C8-C9-C10 -96°; C11-C12-C13-F14 147°", "relative_energy_kcal_per_mol": 0.69}
{"conformer": "4", "shape": "C1-N2-C4-O5 -66°; N2-C4-O5-H25 -46°; N2-C4-C8-C9 59°; C4-C8-C9-C10 -108°; C11-C12-C13-F14 151°", "relative_energy_kcal_per_mol": 0.97}
{"conformer": "5", "shape": "C1-N2-C4-O5 71°; N2-C4-O5-H25 -65°; N2-C4-C8-C9 61°; C4-C8-C9-C10 -86°; C11-C12-C13-F14 -87°", "relative_energy_kcal_per_mol": 1.27}

CN(C)[C@](O)(C#N)Cc1ccccc1:

{"conformer": "1", "shape": "C1-N2-C4-O5 -178°; N2-C4-O5-H21 172°; N2-C4-C8-C9 -169°; C4-C8-C9-C10 -87°", "relative_energy_kcal_per_mol": 0.00}
{"conformer": "2", "shape": "C1-N2-C4-O5 53°; N2-C4-O5-H21 66°; N2-C4-C8-C9 -67°; C4-C8-C9-C10 -91°", "relative_energy_kcal_per_mol": 0.26}
{"conformer": "3", "shape": "C1-N2-C4-O5 -68°; N2-C4-O5-H21 174°; N2-C4-C8-C9 179°; C4-C8-C9-C10 -89°", "relative_energy_kcal_per_mol": 0.54}
{"conformer": "4", "shape": "C1-N2-C4-O5 -64°; N2-C4-O5-H21 -51°; N2-C4-C8-C9 174°; C4-C8-C9-C10 82°", "relative_energy_kcal_per_mol": 1.46}
{"conformer": "5", "shape": "C1-N2-C4-O5 162°; N2-C4-O5-H21 -46°; N2-C4-C8-C9 58°; C4-C8-C9-C10 -108°", "relative_energy_kcal_per_mol": 1.48}

CN(C)C[C@](O)(C#N)CC#N:

{"conformer": "1", "shape": "C1-N2-C4-C5 -146°; N2-C4-C5-O6 40°; C4-C5-O6-H20 -28°; C4-C5-C9-C10 -58°; hydrogen bond O6-H···N2 2.00 Å", "relative_energy_kcal_per_mol": 0.00}
{"conformer": "2", "shape": "C1-N2-C4-C5 -146°; N2-C4-C5-O6 42°; C4-C5-O6-H20 -31°; C4-C5-C9-C10 56°; hydrogen bond O6-H···N2 2.01 Å", "relative_energy_kcal_per_mol": 0.42}
{"conformer": "3", "shape": "C1-N2-C4-C5 -147°; N2-C4-C5-O6 43°; C4-C5-O6-H20 -32°; C4-C5-C9-C10 180°; hydrogen bond O6-H···N2 2.04 Å", "relative_energy_kcal_per_mol": 2.14}
{"conformer": "4", "shape": "C1-N2-C4-C5 -106°; N2-C4-C5-O6 -49°; C4-C5-O6-H20 40°; C4-C5-C9-C10 55°; hydrogen bond O6-H···N2 2.10 Å", "relative_energy_kcal_per_mol": 2.28}